Geometry and vibrations, computed (gas phase, Å, at the energy minimum)

**CS(=O)(=O)[P@@H]CCO, C3H9O3PS**

Harmonic vibrations (cm^-1): 66, 120, 146, 161, 197, 218, 249, 267, 341, 367, 463, 510, 535, 560, 654, 674, 761, 812, 901, 961, 969, 972, 1018, 1101, 1143, 1189, 1246, 1317, 1331, 1345, 1410, 1432, 1446, 1456, 1460, 1521, 2428, 3037, 3050, 3057, 3096, 3106, 3164, 3179, 3760
Zero-point energy: 3.546 eV
Entropy at 298.15 K (vibrations below 60 cm^-1 counted as 60): 406.8 J/(mol K)
Rotational constants (GHz): 2.263, 1.138, 0.999

17
CS(=O)(=O)[P@@H]CCO
O -1.02 -1.73 -0.29
O 1.38 -1.09 -0.18
S 0.07 -0.94 -0.79
H -0.69 -1.15 -3.00
C -0.05 0.57 2.05
H -0.34 0.90 3.05
C -1.02 1.19 1.04
H 0.57 -2.34 -2.56
H -1.13 2.26 1.23
H 1.68 0.33 1.25
H 1.03 -0.65 -2.92
C 0.26 -1.30 -2.51
P -0.60 1.12 -0.75
H 0.72 1.61 -0.66
H -2.01 0.74 1.16
O 1.28 0.98 1.85
H -0.14 -0.52 2.02

**C#CC/C=C/C(C)C, C8H12**

Harmonic vibrations (cm^-1): 46, 98, 100, 197, 214, 230, 274, 311, 324, 407, 413, 468, 642, 643, 653, 791, 863, 886, 932, 966, 974, 975, 1001, 1050, 1137, 1169, 1208, 1241, 1276, 1332, 1347, 1352, 1388, 1400, 1419, 1475, 1494, 1496, 1508, 1517, 1727, 2179, 3028, 3029, 3031, 3032, 3061, 3100, 3105, 3116, 3118, 3134, 3144, 3465
Zero-point energy: 4.742 eV
Entropy at 298.15 K (vibrations below 60 cm^-1 counted as 60): 401.4 J/(mol K)
Rotational constants (GHz): 3.671, 0.936, 0.891

20
C#CC/C=C/C(C)C
C -0.07 0.01 -0.12
C -3.37 0.41 1.37
H 3.23 0.80 0.42
H 1.53 -1.58 1.44
H 2.88 -1.70 0.31
H 1.89 0.96 1.54
C 2.16 0.94 0.49
H -3.77 0.43 2.35
H -2.62 1.33 -1.60
H -2.86 -0.40 -1.68
C -2.37 0.39 -1.10
H 1.69 -0.19 -1.28
H -0.49 0.03 0.88
C -2.92 0.40 0.25
C 1.41 -0.19 -0.22
C 1.80 -1.54 0.38
C -0.88 0.18 -1.17
H 1.29 -2.36 -0.13
H -0.46 0.16 -2.17
H 1.90 1.91 0.05

**CN(C)/C=N/OC(=O)C[Si](C)(C)C, C8H18N2O2Si**

Harmonic vibrations (cm^-1): 8, 22, 30, 64, 96, 112, 142, 148, 162, 165, 171, 176, 186, 214, 223, 225, 238, 265, 288, 317, 402, 420, 488, 564, 591, 655, 681, 689, 701, 720, 729, 735, 808, 825, 863, 875, 879, 891, 958, 972, 993, 1089, 1092, 1132, 1141, 1161, 1177, 1262, 1286, 1290, 1292, 1299, 1355, 1432, 1450, 1451, 1456, 1459, 1460, 1469, 1471, 1475, 1477, 1489, 1496, 1513, 1536, 1683, 1811, 3001, 3015, 3027, 3027, 3029, 3065, 3092, 3104, 3110, 3110, 3112, 3112, 3113, 3121, 3130, 3135, 3143, 3156
Zero-point energy: 7.005 eV
Entropy at 298.15 K (vibrations below 60 cm^-1 counted as 60): 569.2 J/(mol K)
Rotational constants (GHz): 1.592, 0.264, 0.256

31
CN(C)/C=N/OC(=O)C[Si](C)(C)C
H 3.81 1.12 -2.28
H -4.65 -2.22 1.28
H 5.04 0.46 -1.20
O 0.08 1.25 1.77
H 4.48 2.12 -0.98
H -2.95 -1.82 1.61
H 1.70 2.67 0.27
H 1.42 -1.53 0.05
H 1.83 -1.16 -1.63
H -5.50 -0.00 -0.51
C 0.22 1.21 0.58
C 2.22 -1.18 -0.61
H 3.85 1.42 1.97
H 3.03 -1.91 -0.57
H 4.26 -0.28 1.78
H -5.54 -1.73 -0.90
Si 2.83 0.50 -0.09
C 3.46 0.45 1.67
H 1.13 1.89 -1.23
O -0.66 0.62 -0.28
C -4.92 -0.84 -0.92
H -4.19 -0.59 1.83
N -3.71 -1.08 -0.17
C -2.62 -0.31 -0.48
H -4.67 -0.61 -1.96
C 4.16 1.11 -1.25
C -3.88 -1.45 1.22
C 1.39 1.73 -0.18
N -1.72 -0.06 0.40
H 2.65 0.19 2.35
H -2.55 0.05 -1.50

**CN(C)/C=N\OC(=O)C[Si](C)(C)C, C8H18N2O2Si**

Harmonic vibrations (cm^-1): 16, 20, 34, 64, 98, 110, 127, 144, 149, 158, 163, 167, 176, 180, 214, 222, 226, 259, 327, 342, 446, 497, 538, 559, 591, 659, 681, 691, 703, 719, 733, 752, 802, 829, 839, 874, 879, 887, 933, 942, 987, 1090, 1105, 1115, 1132, 1163, 1174, 1261, 1288, 1290, 1297, 1300, 1382, 1421, 1443, 1454, 1459, 1459, 1460, 1468, 1470, 1477, 1482, 1493, 1503, 1517, 1536, 1719, 1791, 3011, 3023, 3027, 3027, 3028, 3077, 3092, 3103, 3106, 3110, 3111, 3113, 3117, 3121, 3142, 3158, 3180, 3213
Zero-point energy: 7.020 eV
Entropy at 298.15 K (vibrations below 60 cm^-1 counted as 60): 570.4 J/(mol K)
Rotational constants (GHz): 1.243, 0.349, 0.314

31
CN(C)/C=N\OC(=O)C[Si](C)(C)C
H 1.15 -3.97 2.41
H -1.24 -4.50 -0.15
H -1.88 -2.93 0.33
H 0.86 4.43 0.84
H 1.20 1.69 -2.39
H 2.10 3.18 0.82
C -1.02 -3.44 -0.11
C -1.26 3.24 -1.38
H 1.80 4.15 -0.62
H -0.61 -3.84 2.57
H 1.68 -2.14 1.52
O -0.74 0.05 -2.73
H -0.83 3.81 -2.20
C 0.96 1.17 -1.47
H -1.24 2.25 1.74
C 0.06 0.04 -1.82
H -0.87 -3.07 -1.11
C -0.71 1.54 1.10
C 0.20 -4.09 1.89
H -1.43 0.79 0.77
C 1.32 3.66 0.22
H -1.93 2.49 -1.82
Si 0.06 2.42 -0.36
C 0.94 -2.14 0.73
H -1.86 3.92 -0.77
H 0.10 -5.14 1.60
H 1.86 0.83 -0.97
H 0.05 1.03 1.70
N 0.17 -3.26 0.70
O 0.07 -1.09 -1.05
N 1.03 -1.08 -0.00